## Electron affinities of radicals (calculated, isolated molecules, 298.15 K, from a machine-learned potential, ±0.6 kcal/mol)

radical: anion, electron affinity (kcal/mol)
[O]C(=O)c1ccc(C(F)(F)F)cc1: O=C([O-])c1ccc(C(F)(F)F)cc1, 91.4
[O]C(=O)c1ccc(C2CC2)cc1: O=C([O-])c1ccc(C2CC2)cc1, 81.8